Computed reaction enthalpies from bond strengths (gas phase, 298.15 K, bond dissociation enthalpies in kcal/mol, ±0.5 kcal/mol)

CN(C)C1CCCSC1 + O (water) -> CO (methanol) + CNC1CCCSC1
Broken: C-N in CN(C)C1CCCSC1 76.3, O-H in O (water) 118.6
Formed: C-O in CO (methanol) 91.8, N-H in CNC1CCCSC1 94.5
ΔH = 194.9 - 186.3 = 8.6 kcal/mol

CN(C)C1CCNN1 + CCl (chloromethane) -> CN(C)C (trimethylamine) + ClC1CCNN1
Broken: N-C in CN(C)C1CCNN1 76.1, C-Cl in CCl (chloromethane) 83.6
Formed: N-C in CN(C)C (trimethylamine) 78.8, C-Cl in ClC1CCNN1 81.3
ΔH = 159.7 - 160.1 = -0.4 kcal/mol